Relaxed molecules, calculated positions (bohr). Atoms in no particular order

atom x y z
C1 0.372 0.232 1.103
H2 -3.538 0.877 -2.082
H3 -1.065 -4.812 4.466
H4 1.891 -0.939 1.883
N5 -4.016 0.083 -0.408
C6 3.674 3.246 -0.400
H7 -1.341 -2.956 -0.717
H8 3.163 4.561 1.101
C9 -1.920 -1.445 0.587
H10 0.550 -1.211 -4.045
C11 1.419 1.641 -1.196
H12 -0.046 2.925 -1.894
H13 2.988 0.884 -4.898
H14 4.412 4.334 -1.985
C15 2.162 -0.153 -3.321
H16 5.196 2.042 0.303
H17 -5.396 -4.351 3.165
H18 -0.131 1.619 2.550
H19 -5.550 -1.008 -0.743
Si20 -2.996 -2.988 3.605
H21 3.563 -1.513 -2.656
H22 -3.392 -1.064 5.583

Bonds of each atom but hydrogen, with their lengths:
C1: H4 2.071, C9 2.886, C11 2.893, H18 2.067
N5: H2 1.913, C9 2.778, H19 1.912
C6: H8 2.060, C11 2.880, H14 2.059, H16 2.064
C9: C1 2.886, N5 2.778, H7 2.078, Si20 3.556
C11: C1 2.893, C6 2.880, H12 2.069, C15 2.879
C15: H10 2.060, C11 2.879, H13 2.060, H21 2.063
Si20: H3 2.792, C9 3.556, H17 2.795, H22 2.788

SMILES: CC(C)C[C@H](N)[SiH3]

Atoms in the order of the SMILES: C6, C11, C15, C1, C9, N5, Si20

---

atom x y z
C1 0.113 5.104 4.391
O2 -3.769 -3.205 3.460
C3 -0.364 -0.732 -1.713
C4 -2.965 -2.677 1.423
O5 -1.098 1.283 2.495
O6 -1.427 4.781 0.114
H7 3.086 0.505 0.066
H8 0.416 7.088 3.975
H9 6.442 -3.298 -6.105
H10 -3.804 0.897 -0.270
H11 -0.318 -4.449 -3.557
H12 -3.178 -2.732 -3.961
H13 1.863 4.220 5.006
H14 2.323 -2.654 0.701
C15 -1.629 -3.143 -2.669
H16 -0.353 0.733 -3.153
C17 5.274 -2.709 -4.583
C18 2.332 -1.213 -0.780
C19 3.981 -2.024 -2.839
O20 -2.652 -4.372 -0.460
C21 -2.143 -0.092 0.456
C22 -0.874 3.799 2.086
H23 -1.253 4.900 5.915

Bonds of each atom but hydrogen, with their lengths:
C1: H8 2.050, H13 2.055, C22 2.827, H23 2.057
O2: C4 2.253
C3: C15 2.886, H16 2.054, C18 2.893, C21 2.877
C4: O2 2.253, O20 2.553, C21 2.880
O5: C21 2.672, C22 2.559
O6: C22 2.271
C15: C3 2.886, H11 2.053, H12 2.059, O20 2.727
C17: H9 2.007, C19 2.277
C18: C3 2.893, H7 2.058, H14 2.066, C19 2.760
C19: C17 2.277, C18 2.760
O20: C4 2.553, C15 2.727
C21: C3 2.877, C4 2.880, O5 2.672, H10 2.065
C22: C1 2.827, O5 2.559, O6 2.271

Double bonds: O2=C4, O6=C22
Triple bond: C17#C19

SMILES: C#CC[C@H]1COC(=O)[C@H]1OC(C)=O

Atoms in the order of the SMILES: C17, C19, C18, C3, C15, O20, C4, O2, C21, O5, C22, C1, O6

---

atom x y z
N1 1.773 -3.529 -4.808
C2 1.522 0.384 2.344
H3 -3.138 1.226 -0.323
H4 3.870 1.804 -2.038
H5 -3.213 5.731 2.128
H6 -0.598 -4.203 1.062
H7 -5.650 0.558 3.290
H8 -0.361 -6.299 -3.123
C9 0.430 -3.327 -0.472
C10 -2.958 2.210 1.484
H11 3.386 1.042 2.912
O12 -4.244 4.470 1.301
O13 -3.847 0.657 3.465
C14 2.921 -1.307 -4.464
H15 3.896 -0.540 -6.089
C16 -0.176 2.665 2.143
C17 1.635 -1.019 -0.129
H18 0.752 -0.839 3.811
C19 2.906 0.007 -2.193
O20 0.539 4.804 2.521
C21 0.558 -4.497 -2.822

Bonds of each atom but hydrogen, with their lengths:
N1: C14 2.525, C21 2.521
C2: H11 2.057, C16 2.851, C17 2.846, H18 2.059
C9: H6 2.044, C17 2.626, C21 2.628
C10: H3 2.065, O12 2.607, O13 2.670, C16 2.895
O12: H5 1.827, C10 2.607
O13: H7 1.814, C10 2.670
C14: N1 2.525, H15 2.044, C19 2.624
C16: C2 2.851, C10 2.895, O20 2.287
C17: C2 2.846, C9 2.626, C19 2.632
C19: H4 2.045, C14 2.624, C17 2.632
O20: C16 2.287
C21: N1 2.521, H8 2.045, C9 2.628

Double bond: C16=O20
Aromatic bonds: N1:C14, N1:C21, C9:C17, C9:C21, C14:C19, C17:C19

SMILES: O=C(Cc1ccncc1)C(O)O

Atoms in the order of the SMILES: O20, C16, C2, C17, C19, C14, N1, C21, C9, C10, O12, O13

---

atom x y z
C1 -2.273 -1.645 1.394
C2 -0.613 7.466 -1.611
C3 1.036 5.573 -1.463
H4 2.801 5.627 -2.502
H5 -4.295 -1.889 4.816
H6 1.242 -8.329 -0.824
H7 2.171 0.750 -2.701
C8 0.184 -1.504 0.018
F9 2.578 2.954 1.769
H10 -3.967 -1.561 0.241
H11 1.778 -1.657 1.317
C12 0.580 3.248 0.060
C13 0.457 0.892 -1.566
H14 -0.257 9.100 -2.778
C15 -2.472 -1.822 3.898
S16 0.453 -4.175 -2.175
H17 -0.583 -6.647 1.463
O18 2.867 -3.837 -3.559
H19 -1.143 1.078 -2.860
H20 -0.810 -1.878 5.088
H21 -2.370 7.420 -0.567
C22 1.018 -6.549 0.177
H23 -1.133 3.454 1.193
H24 2.752 -6.068 1.170

Bonds of each atom but hydrogen, with their lengths:
C1: C8 2.820, H10 2.051, C15 2.518
C2: C3 2.515, H14 2.039, H21 2.044
C3: C2 2.515, H4 2.049, C12 2.817
C8: C1 2.820, H11 2.062, C13 2.885, S16 3.466
F9: C12 2.646
C12: C3 2.817, F9 2.646, C13 2.865, H23 2.064
C13: H7 2.061, C8 2.885, C12 2.865, H19 2.066
C15: C1 2.518, H5 2.042, H20 2.045
S16: C8 3.466, O18 2.803, C22 3.389
O18: S16 2.803
C22: H6 2.054, S16 3.389, H17 2.056, H24 2.055

Double bonds: C1=C15, C2=C3, S16=O18

SMILES: C=C[C@H](F)C[C@@H](C=C)[S@](C)=O

Atoms in the order of the SMILES: C2, C3, C12, F9, C13, C8, C1, C15, S16, C22, O18

---

atom x y z
C1 0.317 -2.201 2.278
H2 3.057 0.447 -3.226
C3 -1.033 3.283 -2.304
H4 -1.690 -5.171 0.808
H5 -2.032 4.538 -1.017
H6 -2.376 2.356 -3.551
H7 0.680 -5.953 2.910
C8 0.460 1.337 -0.835
H9 -2.179 0.931 2.212
C10 -1.244 -0.287 0.843
H11 0.267 4.410 -3.433
O12 1.634 -0.416 -2.498
O13 2.135 -1.561 3.557
O14 2.267 2.637 0.573
H15 -2.674 -1.198 -0.322
H16 2.851 1.483 1.878
N17 -0.440 -4.635 2.125

Bonds of each atom but hydrogen, with their lengths:
C1: C10 2.856, O13 2.313, N17 2.554
C3: H5 2.057, H6 2.054, C8 2.859, H11 2.058
C8: C3 2.859, C10 2.891, O12 2.686, O14 2.634
C10: C1 2.856, C8 2.891, H9 2.057, H15 2.057
O12: H2 1.817, C8 2.686
O13: C1 2.313
O14: C8 2.634, H16 1.837
N17: C1 2.554, H4 1.893, H7 1.899

Double bond: C1=O13

SMILES: CC(O)(O)CC(N)=O

Atoms in the order of the SMILES: C3, C8, O12, O14, C10, C1, N17, O13

---

atom x y z
F1 3.167 -5.795 2.190
C2 0.873 -4.915 1.778
C3 0.870 1.504 -2.180
H4 -2.948 -2.361 1.579
C5 -1.353 -1.128 1.186
F6 -0.657 -5.794 3.583
C7 0.814 3.903 -0.678
H8 -1.426 0.495 2.441
H9 2.609 0.473 -1.802
O10 0.984 -2.389 1.745
C11 2.529 4.496 1.065
N12 -5.683 2.004 -2.419
H13 4.094 3.245 1.476
H14 2.418 6.244 2.113
F15 0.028 -5.878 -0.407
H16 -0.743 5.183 -1.047
C17 -3.781 0.982 -2.074
C18 -1.359 -0.265 -1.571
H19 0.811 1.929 -4.197
H20 -1.252 -1.927 -2.784

Bonds of each atom but hydrogen, with their lengths:
F1: C2 2.491
C2: F1 2.491, F6 2.524, O10 2.529, F15 2.533
C3: C7 2.831, H9 2.057, C18 2.910, H19 2.062
C5: H4 2.054, H8 2.053, O10 2.714, C18 2.889
F6: C2 2.524
C7: C3 2.831, C11 2.516, H16 2.049
O10: C2 2.529, C5 2.714
C11: C7 2.516, H13 2.045, H14 2.041
N12: C17 2.187
F15: C2 2.533
C17: N12 2.187, C18 2.770
C18: C3 2.910, C5 2.889, C17 2.770, H20 2.060

Double bond: C7=C11
Triple bond: N12#C17

SMILES: C=CC[C@H](C#N)COC(F)(F)F

Atoms in the order of the SMILES: C11, C7, C3, C18, C17, N12, C5, O10, C2, F15, F6, F1